Electron affinities of radicals, calculated (gas phase, 298.15 K, ±0.5 kcal/mol)

radical	anion	electron affinity (kcal/mol)
C=CC([O])(C#N)CBr	C=CC([O-])(C#N)CBr	80.7
C=CC([O])(C#N)CC(C)=O	C=CC([O-])(C#N)CC(C)=O	79.6
C=CC(O)(C#N)[CH]C(C)=O	C=CC(O)(C#N)[CH-]C(C)=O	68.0
[CH2]C(=O)CC(O)(C#N)C=C	C=CC(O)(C#N)CC([CH2-])=O	65.2
C=CC([O])(C#N)CF	C=CC([O-])(C#N)CF	77.4